Calculated vibrations (isolated molecules, harmonic)

C=CC/C=C\N[C@H](C=C)[C@H]1CO1, C10H15NO:

Harmonic vibrations (cm^-1): 37, 62, 75, 87, 99, 122, 138, 222, 232, 271, 318, 331, 413, 415, 509, 548, 577, 608, 653, 678, 720, 742, 809, 902, 908, 920, 938, 941, 948, 951, 990, 1006, 1019, 1025, 1048, 1063, 1104, 1122, 1162, 1173, 1179, 1227, 1257, 1278, 1296, 1300, 1310, 1325, 1327, 1347, 1425, 1440, 1453, 1455, 1485, 1507, 1524, 1684, 1691, 1705, 3012, 3016, 3079, 3121, 3132, 3133, 3139, 3150, 3155, 3172, 3206, 3223, 3230, 3245, 3556
Zero-point energy: 145.3 kcal/mol
Entropy at 298.15 K (vibrations below 60 cm^-1 counted as 60): 474.9 J/(mol K)
Rotational constants (GHz): 1.212, 0.643, 0.590

C=CC/C=C\N[C@H](C=C)[C@@H]1CO1, C10H15NO:

Harmonic vibrations (cm^-1): 27, 39, 53, 78, 91, 110, 138, 207, 236, 271, 291, 351, 396, 412, 424, 518, 588, 644, 666, 706, 723, 742, 800, 898, 914, 916, 934, 942, 943, 949, 976, 998, 1024, 1027, 1057, 1100, 1120, 1160, 1164, 1173, 1179, 1190, 1252, 1277, 1289, 1308, 1312, 1325, 1330, 1343, 1420, 1438, 1454, 1466, 1484, 1508, 1533, 1684, 1690, 1706, 3018, 3039, 3077, 3119, 3135, 3139, 3143, 3153, 3161, 3171, 3204, 3215, 3231, 3233, 3534
Zero-point energy: 145.2 kcal/mol
Entropy at 298.15 K (vibrations below 60 cm^-1 counted as 60): 481.8 J/(mol K)
Rotational constants (GHz): 1.287, 0.589, 0.500

CP(C)[C@H]1CN1C(=O)OC#N, C6H9N2O2P:

Harmonic vibrations (cm^-1): 43, 62, 68, 84, 144, 182, 195, 205, 221, 252, 266, 372, 377, 443, 482, 492, 626, 675, 707, 734, 778, 822, 833, 872, 915, 930, 942, 972, 990, 1101, 1119, 1152, 1159, 1197, 1298, 1317, 1331, 1386, 1466, 1470, 1478, 1484, 1518, 1859, 2321, 3033, 3035, 3125, 3126, 3130, 3131, 3132, 3141, 3238
Zero-point energy: 93.5 kcal/mol
Entropy at 298.15 K (vibrations below 60 cm^-1 counted as 60): 464.8 J/(mol K)
Rotational constants (GHz): 1.828, 0.565, 0.470